Bonds broken and formed (computed, isolated molecules, 298.15 K, bond dissociation enthalpies in kcal/mol, ±0.6 kcal/mol)

N#CNC(C(=O)O)c1ccc(C#N)cc1 + hydrogen ([H][H]) → N#CNCc1ccc(C#N)cc1 + formic acid (O=CO); broken C-C in N#CNC(C(=O)O)c1ccc(C#N)cc1 75.2, H-H in hydrogen ([H][H]) 104.1; formed C-H in N#CNCc1ccc(C#N)cc1 84.5, C-H in formic acid (O=CO) 98.4; ΔH 179.3 - 182.9 = -3.6 kcal/mol